Reaction enthalpies from bond strengths, computed (gas phase, 298.15 K, bond dissociation enthalpies in kcal/mol, ±0.7 kcal/mol)

c1ccc(Cc2ccc(C3CC3)cc2)cc1 + ClCl → Clc1ccccc1 + ClCc1ccc(C2CC2)cc1
Broken: C-C in c1ccc(Cc2ccc(C3CC3)cc2)cc1 90.0, Cl-Cl in ClCl 57.8
Formed: C-Cl in Clc1ccccc1 96.9, C-Cl in ClCc1ccc(C2CC2)cc1 71.4
ΔH = 147.8 - 168.3 = -20.5 kcal/mol